Computed positions (Å), relaxed molecules. Atoms in the order of the SMILES, hydrogens last

atom  x (Å)   y (Å)   z (Å)
C1    1.331   -0.315  -2.078
O2    1.252   0.136   -0.733
C3    -0.034  0.141   -0.147
C4    0.183   0.702   1.261
Si5   1.951   0.634   1.905
C6    -1.027  0.962   -0.964
C7    -2.419  1.050   -0.356
O8    -3.137  -0.165  -0.440
O9    -0.572  -1.173  -0.131
C10   0.184   -2.146  0.574
H11   1.003   0.455   -2.776
H12   2.378   -0.538  -2.262
H13   0.737   -1.216  -2.226
H14   -0.499  0.218   1.961
H15   -0.088  1.760   1.264
H16   2.543   -0.714  1.837
H17   2.816   1.595   1.202
H18   1.893   1.029   3.330
H19   -0.609  1.966   -1.065
H20   -1.121  0.530   -1.960
H21   -3.000  1.790   -0.905
H22   -2.356  1.392   0.683
H23   -2.512  -0.864  -0.221
H24   0.185   -1.952  1.647
H25   1.213   -2.176  0.217
H26   -0.299  -3.100  0.384

SMILES: COC(C[SiH3])(CCO)OC

---

atom  x (Å)   y (Å)   z (Å)
C1    -1.467  -1.192  2.128
N2    -1.871  -1.585  0.790
C3    -1.259  -1.129  -0.229
C4    -1.773  -1.568  -1.574
F5    -0.732  -2.063  -2.348
C6    -0.129  -0.152  -0.219
C7    1.142   -0.518  -0.666
C8    2.178   0.404   -0.662
C9    1.945   1.707   -0.221
C10   3.013   2.666   -0.225
N11   3.874   3.439   -0.228
C12   0.676   2.085   0.220
C13   -0.352  1.154   0.221
H14   -1.446  -2.086  2.746
H15   -2.231  -0.533  2.541
H16   -0.499  -0.691  2.181
H17   -2.512  -2.352  -1.436
H18   -2.204  -0.724  -2.115
H19   1.316   -1.523  -1.020
H20   3.163   0.123   -1.003
H21   0.504   3.096   0.556
H22   -1.336  1.442   0.565

SMILES: C/N=C(/CF)c1ccc(C#N)cc1

---

atom  x (Å)   y (Å)   z (Å)
C1    0.279   -0.548  -4.072
C2    0.166   0.312   -2.856
O3    -0.216  1.436   -2.798
O4    0.642   -0.378  -1.740
C5    0.112   -0.085  -0.503
O6    -1.010  0.309   -0.350
C7    1.081   -0.395  0.557
C8    0.747   -0.442  1.853
C9    -0.605  -0.190  2.460
O10   -0.671  -0.774  3.730
C11   -0.849  1.309   2.563
O12   -1.085  1.816   3.631
H13   0.072   0.044   -4.956
H14   1.273   -0.985  -4.126
H15   -0.438  -1.364  -3.992
H16   2.091   -0.616  0.245
H17   1.508   -0.689  2.583
H18   -1.385  -0.585  1.802
H19   -0.911  -0.059  4.337
H20   -0.801  1.883   1.630

SMILES: CC(=O)OC(=O)/C=C\[C@@H](O)C=O

---

atom  x (Å)   y (Å)   z (Å)
C1    3.618   -3.034  1.217
C2    2.662   -3.231  0.511
C3    1.497   -3.450  -0.341
C4    0.614   -2.247  -0.508
C5    0.826   -1.042  0.035
C6    -0.093  0.055   -0.186
N7    0.108   1.203   0.348
C8    -0.851  2.191   0.149
C9    -2.213  2.102   -0.022
C10   -2.824  3.376   -0.150
C11   -1.925  4.403   -0.068
S12   -0.331  3.834   0.185
H13   4.463   -2.866  1.838
H14   0.904   -4.273  0.068
H15   1.830   -3.786  -1.326
H16   -0.265  -2.401  -1.126
H17   1.689   -0.851  0.659
H18   -0.958  -0.134  -0.830
H19   -2.751  1.167   -0.019
H20   -3.883  3.526   -0.290
H21   -2.119  5.459   -0.143

SMILES: C#CC/C=C/C=N/c1cccs1

---

atom  x (Å)   y (Å)   z (Å)
C1    -1.434  -2.746  2.207
C2    -0.756  -1.789  1.560
C3    0.653   -1.881  1.181
C4    1.448   -3.030  1.729
C5    1.255   -0.955  0.404
C6    0.634   0.194   -0.272
C7    1.305   1.421   -0.297
C8    0.759   2.524   -0.934
C9    -0.471  2.441   -1.589
C10   -1.041  3.629   -2.308
C11   -1.131  1.214   -1.585
C12   -0.588  0.106   -0.943
H13   -0.984  -3.693  2.470
H14   -2.468  -2.597  2.482
H15   -1.263  -0.863  1.322
H16   1.067   -3.981  1.354
H17   1.384   -3.065  2.817
H18   2.494   -2.950  1.441
H19   2.327   -1.050  0.259
H20   2.263   1.509   0.201
H21   1.294   3.466   -0.925
H22   -0.888  4.544   -1.736
H23   -2.109  3.509   -2.479
H24   -0.562  3.764   -3.278
H25   -2.078  1.118   -2.101
H26   -1.107  -0.841  -0.981

SMILES: C=C/C(C)=C\c1ccc(C)cc1

---

atom  x (Å)   y (Å)   z (Å)
C1    1.267   -2.080  1.324
C2    -0.154  -2.092  0.843
O3    -1.107  -2.118  1.584
C4    -0.354  -2.046  -0.672
C5    -0.454  -0.605  -1.128
O6    0.419   -0.076  -1.775
C7    -1.724  0.112   -0.721
C8    -1.721  1.601   -0.943
O9    -2.605  2.183   -1.491
O10   -0.632  2.350   -0.533
C11   0.312   1.903   0.350
C12   1.537   2.750   0.252
O13   0.153   0.972   1.089
H14   1.294   -1.956  2.401
H15   1.811   -1.271  0.838
H16   1.750   -3.016  1.043
H17   0.480   -2.505  -1.197
H18   -1.287  -2.563  -0.893
H19   -2.548  -0.282  -1.318
H20   -1.938  -0.113  0.324
H21   2.206   2.521   1.074
H22   2.022   2.527   -0.698
H23   1.268   3.803   0.250

SMILES: CC(=O)CC(=O)CC(=O)OC(C)=O